Computed heats of reaction (isolated molecules, 298.15 K, machine-learned potential, ±3 kJ/mol):

reaction	type	heat of reaction (kJ/mol)
CC1CCCSC1CCl + water, O → CC1CCCSC1CO + hydrogen chloride, Cl	exchange of chlorine for hydroxyl	19.3
CC(C)c1cccc(C(=O)CS)c1 + hydroxylamine, NO → CC(C)c1cccc(C(CS)=NO)c1 + water, O	oxime formation	-45.7
C=C(C)OC(F)(F)F + hydrogen chloride, Cl → CC(C)(Cl)OC(F)(F)F	addition of hydrogen chloride to the C=C bond	-62.4
COC(=O)CNC(=O)c1cccc(C)c1 + nitric acid, O[N+](=O)[O-] → COC(=O)CNC(=O)c1cccc(C)c1[N+](=O)[O-] + water, O	nitration of the aromatic ring with nitric acid	-102.5
FCC1=CCC1 + hydrogen chloride, Cl → FCC1(Cl)CCC1	addition of hydrogen chloride to the C=C bond	-87.5
CCc1ncc(S(N)(=O)=O)o1 + nitric acid, O[N+](=O)[O-] → CCc1nc([N+](=O)[O-])c(S(N)(=O)=O)o1 + water, O	nitration of the aromatic ring with nitric acid	-91.6
CCc1ncn[nH]1 + nitric acid, O[N+](=O)[O-] → CCc1nc([N+](=O)[O-])n[nH]1 + water, O	nitration of the aromatic ring with nitric acid	-94.4
CSC1CCCC(SC)O1 + chlorine, ClCl → CSC1CCCC(SCCl)O1 + hydrogen chloride, Cl	chlorination of a saturated carbon	-118.0